## Calculated tautomeric equilibria (isolated molecules, 298.15 K, ±1.9 to 4 kJ/mol)

tautomer A	tautomer B	ΔH (A to B) (kJ/mol)	ΔG (A to B) (kJ/mol)
C=C1N=c2c(N)cncc2=C(N(C)C2CC(Cl)C(NN)CS2)N1	Cc1nc(N(C)C2CC(Cl)C(NN)CS2)c2cncc(N)c2n1	-140.5	-141.6
C=c1nc2c(c(N(C)C3CC(Cl)C(NN)CS3)n1)=CNC=C2N	Cc1nc(N(C)C2CC(Cl)C(NN)CS2)c2cncc(N)c2n1	-123.1	-123.2
C=C1N=C(N(C)C2CC(Cl)C(NN)CS2)C2=C(N1)C(=N)CN=C2	Cc1nc(N(C)C2CC(Cl)C(NN)CS2)c2cncc(N)c2n1	-180.0	-181.3
NC(=O)C(=CO)Cc1cccs1	NC(=O)C(C=O)Cc1cccs1	15.2	12.2
N=C(O)C(=CO)Cc1cccs1	NC(=O)C(C=O)Cc1cccs1	-56.3	-58.0
NC(O)=C(C=O)Cc1cccs1	NC(=O)C(C=O)Cc1cccs1	-4.0	-7.5
N=C(O)C(C=O)Cc1cccs1	NC(=O)C(C=O)Cc1cccs1	-55.6	-57.3
CC(C)(C)C=CC=[N+]([O-])O	CC(C)(C)C=CC[N+](=O)[O-]	-26.6	-26.8
CC(C)CC(C)CC(=N)O	CC(C)CC(C)CC(N)=O	-47.3	-51.0
CC(C)CC(C)C=C(N)O	CC(C)CC(C)CC(N)=O	-98.5	-101.1
C#CCCc1cc(C(=O)N=c2nno[nH]2)c(Br)cc1SC	C#CCCc1cc(C(=O)Nc2nnon2)c(Br)cc1SC	-80.3	-79.3
C#CCCc1cc(C(O)=Nc2nnon2)c(Br)cc1SC	C#CCCc1cc(C(=O)Nc2nnon2)c(Br)cc1SC	-20.9	-22.5
NCN1CCC(=CO)CC1	NCN1CCC(C=O)CC1	-33.0	-33.5